Calculated positions (Å), displacements from the relaxed shape (Å), forces (kJ/mol/Å, ±0.9) and work on the way back, half of force times distance (kJ/mol), a distorted molecule. Atoms in the order of the SMILES, hydrogens last

# Nc1ccc([C@H]2[C@@H]3[C@@H](c4ccco4)[C@H]23)cc1

29
positions, displacements, forces, work
N -1.106 -1.601 5.066 -0.012 0.071 -0.064 -222.1 -84.3 504.3 17.8
C -1.189 -1.213 3.803 -0.086 -0.018 -0.012 350.8 89.6 -75.0 15.4
C -0.017 -1.078 3.157 -0.104 -0.005 0.062 689.1 62.1 -353.5 46.9
C 0.075 -0.608 1.773 0.002 0.045 0.000 -250.7 -193.0 315.7 4.6
C -1.197 -0.430 1.165 -0.073 -0.086 0.039 213.4 157.8 -299.9 20.4
C -1.164 -0.007 -0.282 -0.002 -0.125 0.004 98.9 187.3 209.8 11.4
C -0.012 1.048 -0.797 0.055 0.035 -0.020 -129.6 17.1 89.5 4.2
C -0.220 0.816 -2.274 -0.058 0.100 -0.034 481.3 -231.4 469.5 33.5
C 0.944 0.858 -3.083 -0.077 -0.075 -0.003 440.2 166.1 -222.5 22.8
C 1.169 1.320 -4.399 0.000 0.002 -0.026 -200.2 -109.7 134.4 1.9
C 2.577 1.285 -4.609 -0.002 -0.061 0.018 231.7 81.1 -75.5 3.4
C 3.229 0.944 -3.398 0.054 -0.034 0.072 -935.5 187.6 -489.8 46.1
O 2.330 0.715 -2.456 0.088 -0.005 0.055 -392.3 -36.6 9.6 16.9
C -0.167 -0.297 -1.225 -0.030 0.104 0.019 314.1 -550.0 -113.0 34.4
C -2.433 -0.417 1.813 -0.126 0.058 -0.036 855.5 -201.4 304.7 65.2
C -2.245 -0.806 3.116 0.059 0.088 -0.058 -416.3 4.6 -34.2 11.1
H -1.925 -1.363 5.674 -0.039 0.014 -0.003 103.3 -48.0 -99.5 2.2
H -0.265 -1.451 5.624 -0.032 0.048 0.002 -29.1 0.4 -97.3 -0.4
H 1.151 -1.320 3.569 0.124 -0.008 -0.005 -354.7 49.3 -40.9 22.1
H 1.050 -0.623 1.301 0.039 -0.061 0.061 -37.5 28.6 -27.9 2.5
H -2.077 0.306 -0.580 0.088 0.010 0.090 -288.3 69.9 -126.4 18.0
H 0.762 1.519 -0.236 0.047 0.013 -0.008 19.9 21.2 8.9 -0.6
H -1.066 0.934 -2.710 0.030 0.004 0.043 -521.0 121.1 -272.8 13.4
H 0.241 1.539 -5.088 -0.132 -0.012 -0.030 236.5 -38.2 122.2 17.2
H 3.116 1.622 -5.573 0.039 0.018 -0.029 -95.5 -77.1 178.3 5.1
H 4.109 0.801 -3.150 -0.089 -0.052 0.021 793.9 -110.9 195.1 30.4
H 0.505 -1.334 -1.105 -0.078 -0.143 0.019 -140.2 306.7 -78.8 17.2
H -3.239 -0.224 1.349 0.011 0.020 -0.021 -563.1 125.9 -275.9 -1.1
H -3.100 -0.992 3.644 0.137 0.000 -0.067 -252.6 4.3 141.1 22.0

Sum of the work: 504.2 kJ/mol. Energy above the relaxed shape: 509.3 kJ/mol